Geometry (calculated, gas phase, Å, at the energy minimum)

**CC(=O)C/C=C(\CN)C1CC1, C9H15NO**

Rotational constants (GHz): 1.998, 0.612, 0.519

26
CC(=O)C/C=C(\CN)C1CC1 C9H15NO
H -2.255 0.676 -2.241
H -0.193 -0.069 -3.407
H 1.379 1.648 0.526
C -0.495 0.773 -0.093
H -0.024 2.575 0.963
C -1.049 -1.087 -1.631
O 0.246 -0.206 2.507
C -0.151 -0.377 -0.683
C 0.450 0.963 2.273
H 1.603 -1.345 -1.381
H -1.234 -2.117 -1.360
C -0.893 -0.838 -3.111
C -2.134 -0.386 -2.388
H 0.028 2.601 3.564
H -0.965 -1.680 -3.782
C 0.345 1.553 0.873
H 1.694 2.547 3.016
H 1.130 1.391 4.256
H -3.051 -0.926 -2.566
H 1.847 -0.424 0.103
C 1.150 -1.085 -0.422
N 0.882 -2.331 0.300
C 0.862 1.930 3.353
H 0.572 -2.093 1.235
H -1.478 1.177 -0.297
H 1.734 -2.868 0.392

**O=C(O)C/C=N/COc1ccccc1, C10H11NO3**

Rotational constants (GHz): 1.575, 0.307, 0.285

25
O=C(O)C/C=N/COc1ccccc1 C10H11NO3
C -2.466 -1.416 2.381
C 0.878 0.162 -2.861
H 2.820 -0.526 0.935
H -3.080 -2.189 2.823
O 1.647 1.601 -4.573
H -4.006 0.084 2.456
C 0.974 -0.226 -1.419
C -2.987 -0.140 2.178
H 0.311 -1.028 -1.093
N 1.776 0.333 -0.610
C -0.869 0.562 1.244
C -1.159 -1.706 2.026
H -0.156 0.434 -3.082
H 2.532 1.458 -1.707
O 2.623 1.863 -2.599
C -0.360 -0.714 1.461
O 0.917 -1.102 1.138
H -2.578 1.831 1.443
H 1.717 0.779 1.403
H 1.070 -0.722 -3.472
C 1.754 1.280 -3.421
C -2.185 0.839 1.612
H -0.269 1.335 0.786
H -0.735 -2.688 2.182
C 1.833 -0.102 0.769

**NCc1nsnc1C[C@H]1C[C@H]1S(=O)(=O)Nc1cccnc1, C12H15N5O2S2**

Rotational constants (GHz): 0.557, 0.174, 0.157

36
NCc1nsnc1C[C@H]1C[C@H]1S(=O)(=O)Nc1cccnc1 C12H15N5O2S2
H -2.794 3.107 1.195
H -0.514 -2.278 -2.468
H 1.941 -2.771 0.085
C 1.136 -0.816 -2.170
N -1.666 1.330 1.609
N -3.989 1.940 -0.680
S -0.729 -1.759 -0.204
H -0.084 2.019 -2.323
N 0.164 -0.798 0.757
C -2.063 2.444 0.730
C 3.973 -1.413 2.230
H -1.172 3.030 0.499
H 1.312 0.637 2.611
N 3.519 -2.249 1.296
H -2.434 0.669 1.669
H -1.512 1.684 2.546
C -2.674 1.925 -0.535
H -0.457 -0.114 -3.528
S -4.318 1.284 -2.129
C 1.934 -0.169 2.246
O -0.428 -3.127 0.064
H -0.057 1.197 -0.778
C -0.505 1.176 -1.770
C -0.191 -1.453 -1.849
C 3.215 -0.363 2.735
C -1.989 1.356 -1.648
H 1.719 -1.260 -2.962
N -2.800 0.968 -2.616
O -2.064 -1.265 -0.067
H -0.374 0.003 1.117
C 2.284 -2.066 0.827
H 4.978 -1.591 2.586
C -0.139 -0.096 -2.496
H 3.621 0.289 3.494
C 1.448 -1.034 1.267
H 1.708 -0.431 -1.338

**Cc1ccc([C@H](C=O)CBr)cc1, C10H11BrO**

Rotational constants (GHz): 0.896, 0.424, 0.321

23
Cc1ccc([C@H](C=O)CBr)cc1 C10H11BrO
O -0.633 -0.990 -3.666
C -1.122 -0.432 -2.714
H -1.316 1.938 0.321
C 0.122 -0.548 2.141
H -2.102 -0.745 -2.313
H 0.433 -2.053 3.643
C 0.352 -0.971 3.564
H 0.831 -1.504 -1.042
C -0.461 0.704 -1.960
H 1.167 -2.214 1.286
C -0.582 0.618 1.845
H 1.276 -0.540 3.951
H 1.588 0.347 -2.574
H -0.462 -0.640 4.207
C -0.774 1.025 0.530
Br 1.562 2.720 -1.860
C 0.626 -1.300 1.080
C 0.435 -0.898 -0.235
C 0.823 1.112 -2.658
C -0.264 0.274 -0.525
H -1.165 1.542 -1.972
H -0.985 1.216 2.652
H 0.653 1.339 -3.704

**C=CCNC(=O)c1cccc(Cl)c1, C10H10ClNO**

Rotational constants (GHz): 1.269, 0.326, 0.277

23
C=CCNC(=O)c1cccc(Cl)c1 C10H10ClNO
N -0.862 -0.850 0.453
C 2.249 1.900 1.379
C -4.203 -1.075 -0.587
H 3.898 2.992 0.559
O 0.493 -1.738 -1.131
H 2.169 -0.068 -1.925
H 0.623 0.668 2.002
C 3.138 1.503 -0.807
C 1.270 0.207 -0.012
C 1.299 0.905 1.194
C -2.907 -1.262 -0.829
H -2.488 -1.027 -1.800
C 0.276 -0.880 -0.292
C 3.170 2.213 0.389
H -1.474 -2.703 -0.165
H -2.459 -1.998 1.126
H -4.871 -0.695 -1.345
H -1.092 0.005 0.927
C -1.942 -1.787 0.190
H -4.630 -1.308 0.380
C 2.199 0.501 -1.008
H 3.854 1.737 -1.582
Cl 2.288 2.758 2.883

**N#CC[C@H]1CS1, C4H5NS**

Rotational constants (GHz): 10.509, 1.457, 1.347

11
N#CC[C@H]1CS1 C4H5NS
H 0.267 -0.851 -1.807
C 0.430 -0.168 -0.974
H -1.071 0.387 2.118
C -0.544 -0.453 0.147
N 2.893 -0.422 -0.115
C -0.896 0.637 1.082
S -2.226 0.173 -0.062
C 1.813 -0.308 -0.511
H -0.487 -1.450 0.562
H 0.277 0.846 -1.342
H -0.457 1.609 0.903